## Conformers, calculated (gas phase, atoms numbered as in the SMILES, hydrogens last, ±0.004 eV)

### CC/C=N\Cc1ccccc1

| conformer | shape | ΔE (eV) |
| --- | --- | --- |
| 1 | C1-C2-C3-N4 -107°; C3-N4-C5-C6 74°; N4-C5-C6-C7 -134° | 0.000 |
| 2 | C1-C2-C3-N4 155°; C3-N4-C5-C6 -87°; N4-C5-C6-C7 -24° | 0.022 |

### CSCOCc1ccnc(C(F)(F)B(O)O)n1

| conformer | shape | ΔE (eV) |
| --- | --- | --- |
| 1 | C1-S2-C3-O4 66°; S2-C3-O4-C5 70°; C3-O4-C5-C6 -180°; O4-C5-C6-C7 3°; N9-C10-C11-F12 10°; hydrogen bond O15-H···N17 2.02 Å | 0.000 |
| 2 | C1-S2-C3-O4 -65°; S2-C3-O4-C5 -68°; C3-O4-C5-C6 86°; O4-C5-C6-C7 -142°; N9-C10-C11-F12 -76°; hydrogen bond O15-H···N9 2.00 Å | 0.075 |
| 3 | C1-S2-C3-O4 -66°; S2-C3-O4-C5 -73°; C3-O4-C5-C6 -79°; O4-C5-C6-C7 -79°; N9-C10-C11-F12 77°; hydrogen bond O16-H···N9 2.01 Å | 0.077 |
| 4 | C1-S2-C3-O4 72°; S2-C3-O4-C5 -165°; C3-O4-C5-C6 95°; O4-C5-C6-C7 122°; N9-C10-C11-F12 78°; hydrogen bond O16-H···N9 2.00 Å | 0.164 |
| 5 | C1-S2-C3-O4 -68°; S2-C3-O4-C5 170°; C3-O4-C5-C6 73°; O4-C5-C6-C7 -170°; N9-C10-C11-F12 108°; hydrogen bond O15-H···N17 2.07 Å | 0.188 |

### CC(=O)O[C@H](CN)C(=O)NCN(C)C

| conformer | shape | ΔE (eV) |
| --- | --- | --- |
| 1 | C1-C2-O4-C5 -174°; C2-O4-C5-C6 -178°; O4-C5-C6-N7 -58°; C5-C6-N7-H21 61°; O4-C5-C8-O9 34° | 0.000 |
| 2 | C1-C2-O4-C5 -180°; C2-O4-C5-C6 -85°; O4-C5-C6-N7 170°; C5-C6-N7-H21 -67°; O4-C5-C8-O9 -177°; hydrogen bond N7-H···O9 2.26 Å | 0.006 |
| 3 | C1-C2-O4-C5 178°; C2-O4-C5-C6 -159°; O4-C5-C6-N7 63°; C5-C6-N7-H21 -71°; O4-C5-C8-O9 -165° | 0.016 |
| 4 | C1-C2-O4-C5 167°; C2-O4-C5-C6 69°; O4-C5-C6-N7 157°; C5-C6-N7-H21 -72°; O4-C5-C8-O9 -13°; hydrogen bond N10-H···N7 2.05 Å | 0.031 |
| 5 | C1-C2-O4-C5 -173°; C2-O4-C5-C6 -176°; O4-C5-C6-N7 -59°; C5-C6-N7-H21 -53°; O4-C5-C8-O9 32° | 0.046 |